Enthalpies of homolysis, computed (isolated molecules, 298.15 K, ±0.02 eV)

**CC(=O)Nc1csc(C(C)=O)n1**

bond: radicals formed; enthalpy of homolysis (eV)
C-H: CC(=O)Nc1[c]sc(C(C)=O)n1 + hydrogen atom, [H]; 5.179
C-N: CC([NH])=O + CC(=O)c1n[c]cs1; 4.997
N-H: CC(=O)[N]c1csc(C(C)=O)n1 + hydrogen atom, [H]; 4.303
C-C: CC(=O)Nc1cs[c]n1 + acetyl radical, C[C]=O; 4.294
C-H: [CH2]C(=O)Nc1csc(C(C)=O)n1 + hydrogen atom, [H]; 4.246
C-H: [CH2]C(=O)c1nc(NC(C)=O)cs1 + hydrogen atom, [H]; 4.158
C-C: methyl radical, [CH3] + CC(=O)c1nc(N[C]=O)cs1; 3.892
C-C: CC(=O)Nc1csc([C]=O)n1 + methyl radical, [CH3]; 3.836
C-N: acetyl radical, C[C]=O + CC(=O)c1nc([NH])cs1; 3.661

**C(=Cc1ccccc1)CCc1ccccc1**

C-C: [CH]=CCCc1ccccc1 + phenyl radical, [c]1ccccc1; 5.065
C-H: [c]1ccc(C=CCCc2ccccc2)cc1 + hydrogen atom, [H]; 4.897
C-H: [c]1ccc(CCC=Cc2ccccc2)cc1 + hydrogen atom, [H]; 4.890
C-H: [c]1cccc(CCC=Cc2ccccc2)c1 + hydrogen atom, [H]; 4.876
C-H: [c]1cccc(C=CCCc2ccccc2)c1 + hydrogen atom, [H]; 4.874
C-H: [c]1ccccc1CCC=Cc1ccccc1 + hydrogen atom, [H]; 4.873
C-H: [c]1ccccc1C=CCCc1ccccc1 + hydrogen atom, [H]; 4.862
C-H: [C](=Cc1ccccc1)CCc1ccccc1 + hydrogen atom, [H]; 4.675
C-C: [CH2]CC=Cc1ccccc1 + phenyl radical, [c]1ccccc1; 4.479
C-H: [C](=CCCc1ccccc1)c1ccccc1 + hydrogen atom, [H]; 4.448
C-C: [CH]=Cc1ccccc1 + [CH2]Cc1ccccc1; 4.412
C-H: [CH](CC=Cc1ccccc1)c1ccccc1 + hydrogen atom, [H]; 3.826
C-H: [CH](C=Cc1ccccc1)Cc1ccccc1 + hydrogen atom, [H]; 3.548
C-C: [CH2]C=Cc1ccccc1 + benzyl radical, [CH2]c1ccccc1; 2.547

**COC1=NCCO1**

C-O: methoxy radical, C[O] + [C]1=NCCO1; 4.845
C-H: [CH2]OC1=NCCO1 + hydrogen atom, [H]; 4.336
C-H: COC1=NC[CH]O1 + hydrogen atom, [H]; 4.156
C-H: COC1=N[CH]CO1 + hydrogen atom, [H]; 3.898
C-O: methyl radical, [CH3] + [O]C1=NCCO1; 2.975